## Bonds broken and formed, calculated (isolated molecules, 298.15 K, bond dissociation enthalpies in kJ/mol, ±2 kJ/mol)

CS(=O)(=O)Cc1cccc(B(O)O)c1 + hydrogen bromide, Br → OB(O)c1cccc(Br)c1 + dimethyl sulfone, CS(C)(=O)=O; broken C-C in CS(=O)(=O)Cc1cccc(B(O)O)c1 448.7, Br-H in hydrogen bromide, Br 364.7; formed C-Br in OB(O)c1cccc(Br)c1 342.9, C-H in dimethyl sulfone, CS(C)(=O)=O 437.7; ΔH 813.4 - 780.6 = 32.8 kJ/mol

CC(C)CN=CCCO + bromine, BrBr → bromomethane, CBr + CC(Br)CN=CCCO; broken C-C in CC(C)CN=CCCO 375.7, Br-Br in bromine, BrBr 192.5; formed C-Br in bromomethane, CBr 293.5, C-Br in CC(Br)CN=CCCO 300.9; ΔH 568.2 - 594.4 = -26.2 kJ/mol